Conformers, calculated (gas phase, atoms numbered as in the SMILES, hydrogens last, machine-learned potential, ±0.004 eV)

CS(=O)(=O)COC(=O)OCC(=O)O

conformer: shape | relative energy (eV)
- 1: C1-S2-C5-O6 -63°; S2-C5-O6-C7 -97°; C5-O6-C7-O8 -9°; O6-C7-O9-C10 175°; C7-O9-C10-C11 -74° | 0.000
- 2: C1-S2-C5-O6 70°; S2-C5-O6-C7 -102°; C5-O6-C7-O8 -6°; O6-C7-O9-C10 -14°; C7-O9-C10-C11 -65° | 0.023
- 3: C1-S2-C5-O6 -63°; S2-C5-O6-C7 -96°; C5-O6-C7-O8 -12°; O6-C7-O9-C10 -180°; C7-O9-C10-C11 -174° | 0.092
- 4: C1-S2-C5-O6 57°; S2-C5-O6-C7 171°; C5-O6-C7-O8 0°; O6-C7-O9-C10 178°; C7-O9-C10-C11 -72° | 0.104
- 5: C1-S2-C5-O6 62°; S2-C5-O6-C7 86°; C5-O6-C7-O8 -168°; O6-C7-O9-C10 178°; C7-O9-C10-C11 -77° | 0.106

CC(C)[C@H]1CC[C@H](S(C)(=O)=O)C1=O

- 1: C1-C2-C4-C5 169°; C6-C7-S8-C9 176° | 0.000
- 2: C1-C2-C4-C5 71°; C6-C7-S8-C9 177° | 0.008
- 3: C1-C2-C4-C5 -69°; C6-C7-S8-C9 175° | 0.025
- 4: C1-C2-C4-C5 -62°; C6-C7-S8-C9 177° | 0.047
- 5: C1-C2-C4-C5 -178°; C6-C7-S8-C9 178° | 0.053

CC(C)[C@H]1CC[C@@H](S(C)(=O)=O)C1=O

- 1: C1-C2-C4-C5 -58°; C6-C7-S8-C9 -177° | 0.000
- 2: C1-C2-C4-C5 47°; C6-C7-S8-C9 -176° | 0.032
- 3: C1-C2-C4-C5 -73°; C6-C7-S8-C9 -178° | 0.037
- 4: C1-C2-C4-C5 72°; C6-C7-S8-C9 -178° | 0.065

OB(O)C/C(O)=C/[C@H]1CO1

- 1: H11-O1-B2-O3 -1°; O1-B2-O3-H12 178°; O1-B2-C4-C5 151°; B2-C4-C5-O6 57°; C4-C5-O6-H15 179°; hydrogen bond O6-H···O10 1.77 Å | 0.000
- 2: H11-O1-B2-O3 0°; O1-B2-O3-H12 -179°; O1-B2-C4-C5 156°; B2-C4-C5-O6 -80°; C4-C5-O6-H15 176°; hydrogen bond O6-H···O10 1.81 Å | 0.103
- 3: H11-O1-B2-O3 179°; O1-B2-O3-H12 -1°; O1-B2-C4-C5 -31°; B2-C4-C5-O6 58°; C4-C5-O6-H15 -176° | 0.246

OB(O)C/C(O)=C\[C@H]1CO1

- 1: H11-O1-B2-O3 -176°; O1-B2-O3-H12 0°; O1-B2-C4-C5 -73°; B2-C4-C5-O6 -78°; C4-C5-O6-H15 3°; hydrogen bond O1-H···O10 1.86 Å | 0.000
- 2: H11-O1-B2-O3 -1°; O1-B2-O3-H12 179°; O1-B2-C4-C5 148°; B2-C4-C5-O6 61°; C4-C5-O6-H15 179° | 0.047
- 3: H11-O1-B2-O3 1°; O1-B2-O3-H12 -179°; O1-B2-C4-C5 -150°; B2-C4-C5-O6 -58°; C4-C5-O6-H15 179° | 0.054
- 4: H11-O1-B2-O3 179°; O1-B2-O3-H12 178°; O1-B2-C4-C5 -68°; B2-C4-C5-O6 -79°; C4-C5-O6-H15 176°; hydrogen bond O1-H···O10 1.88 Å | 0.105
- 5: H11-O1-B2-O3 177°; O1-B2-O3-H12 180°; O1-B2-C4-C5 107°; B2-C4-C5-O6 -80°; C4-C5-O6-H15 176°; hydrogen bond O3-H···O10 1.87 Å | 0.106